Computed electron affinities of radicals (isolated molecules, 298.15 K, machine-learned potential, ±1.9 kJ/mol)

{"radical": "N[C](F)C(=O)NCF", "anion": "N[C-](F)C(=O)NCF", "electron_affinity_kj_per_mol": 130}
{"radical": "CC([O])CN=[N+]=[N-]", "anion": "CC([O-])CN=[N+]=[N-]", "electron_affinity_kj_per_mol": 231}
{"radical": "NC(F)C(=O)[N]CF", "anion": "NC(F)C(=O)[N-]CF", "electron_affinity_kj_per_mol": 332}